Computed conformers of COC(=O)c1cccc(OCC(C)=O)c1 (gas phase, atoms numbered as in the SMILES, hydrogens last, ±0.1 kcal/mol)

| conformer | shape | energy above the lowest (kcal/mol) |
| --- | --- | --- |
| 1 | C1-O2-C3-O4 0°; O2-C3-C5-C6 180°; C8-C9-O10-C11 178°; C9-O10-C11-C12 74°; O10-C11-C12-C13 24° | 0.00 |
| 2 | C1-O2-C3-O4 0°; O2-C3-C5-C6 -179°; C8-C9-O10-C11 -1°; C9-O10-C11-C12 73°; O10-C11-C12-C13 25° | 0.30 |
| 3 | C1-O2-C3-O4 0°; O2-C3-C5-C6 2°; C8-C9-O10-C11 180°; C9-O10-C11-C12 -178°; O10-C11-C12-C13 8° | 0.33 |
| 4 | C1-O2-C3-O4 1°; O2-C3-C5-C6 -178°; C8-C9-O10-C11 179°; C9-O10-C11-C12 -179°; O10-C11-C12-C13 6° | 0.54 |
| 5 | C1-O2-C3-O4 0°; O2-C3-C5-C6 178°; C8-C9-O10-C11 -1°; C9-O10-C11-C12 -180°; O10-C11-C12-C13 -7° | 0.83 |